## Electron affinities of radicals, computed (gas phase, 298.15 K, machine-learned potential, ±1.8 kJ/mol)

radical         anion            electron affinity (kJ/mol)
[O]c1cocc1S     [O-]c1cocc1S     210.6
Oc1cocc1[S]     Oc1cocc1[S-]     242.3
[S]c1ccoc1      [S-]c1ccoc1      206.8
[S]c1cocc1S     [S-]c1cocc1S     244.7
[C]#Cc1cscc1Br  [C-]#Cc1cscc1Br  321.4